**Conformers, calculated (gas phase, atoms numbered as in the SMILES, hydrogens last, ±0.004 eV)**

**C=C/C=C\[C@@H]1C[C@H]1CN**

conformer: shape | energy above the lowest (eV)
1: C1-C2-C3-C4 -179°; C3-C4-C5-C6 -148°; C6-C7-C8-N9 151°; C7-C8-N9-H21 -54° | 0.000
2: C1-C2-C3-C4 179°; C3-C4-C5-C6 150°; C6-C7-C8-N9 -82°; C7-C8-N9-H21 -63° | 0.084
3: C1-C2-C3-C4 -179°; C3-C4-C5-C6 -77°; C6-C7-C8-N9 155°; C7-C8-N9-H21 180° | 0.089
4: C1-C2-C3-C4 -180°; C3-C4-C5-C6 150°; C6-C7-C8-N9 -85°; C7-C8-N9-H21 178° | 0.092
5: C1-C2-C3-C4 -178°; C3-C4-C5-C6 -72°; C6-C7-C8-N9 -81°; C7-C8-N9-H21 -63° | 0.093

**CO[C@@](O)(CC(C)(C)C)C(F)(F)F**

1: C1-O2-C3-O4 -57°; O2-C3-O4-H17 -57°; O2-C3-C5-C6 61°; C3-C5-C6-C7 -46°; O2-C3-C10-F11 -172° | 0.000
2: C1-O2-C3-O4 50°; O2-C3-O4-H17 -78°; O2-C3-C5-C6 -50°; C3-C5-C6-C7 78°; O2-C3-C10-F11 -166° | 0.002
3: C1-O2-C3-O4 -66°; O2-C3-O4-H17 -53°; O2-C3-C5-C6 172°; C3-C5-C6-C7 46°; O2-C3-C10-F11 170° | 0.047
4: C1-O2-C3-O4 56°; O2-C3-O4-H17 76°; O2-C3-C5-C6 63°; C3-C5-C6-C7 79°; O2-C3-C10-F11 -164° | 0.057
5: C1-O2-C3-O4 55°; O2-C3-O4-H17 -79°; O2-C3-C5-C6 61°; C3-C5-C6-C7 78°; O2-C3-C10-F11 -39° | 0.074

**O=C(N[C@@H]1CN[C@@]2(F)[C@@H]1C[C@@H](CO)[C@@H]2NO)[C@@H]1CCCCOC1**

1: O1-C2-N3-C4 8°; C2-N3-C4-C5 -158°; C10-C11-C12-O13 74°; C11-C12-O13-H35 75°; C11-C14-N15-O16 84°; hydrogen bond O13-H···O16 2.18 Å | 0.000
2: O1-C2-N3-C4 5°; C2-N3-C4-C5 -162°; C10-C11-C12-O13 -62°; C11-C12-O13-H35 -65°; C11-C14-N15-O16 -38° | 0.041
3: O1-C2-N3-C4 2°; C2-N3-C4-C5 -176°; C10-C11-C12-O13 62°; C11-C12-O13-H35 176°; C11-C14-N15-O16 77°; hydrogen bond N3-H···O22 2.00 Å; hydrogen bond N6-H···O13 2.23 Å | 0.074
4: O1-C2-N3-C4 -4°; C2-N3-C4-C5 -158°; C10-C11-C12-O13 -178°; C11-C12-O13-H35 -47°; C11-C14-N15-O16 -176° | 0.117
5: O1-C2-N3-C4 3°; C2-N3-C4-C5 59°; C10-C11-C12-O13 -176°; C11-C12-O13-H35 -44°; C11-C14-N15-O16 -178° | 0.123